## Isomers of C10H21NO (calculated, isolated molecules, 298.15 K, machine-learned potential, ±0.2 kcal/mol)

isomer                           relative enthalpy (kcal/mol)
CC[C@@H]1CC[C@@H](CN)C[C@@H]1CO  1.0
CC[C@@H]1CC[C@@H](CN)C[C@H]1CO   0.0
CC[C@@H]1CC[C@H](CN)C[C@@H]1CO   1.7
CC[C@@H]1CC[C@H](CN)C[C@H]1CO    2.1